Reaction thermochemistry, computed (gas phase, 298.15 K, ±3 kJ/mol):

| reaction | type | heat of reaction (kJ/mol) | ΔG (kJ/mol) |
| --- | --- | --- | --- |
| CSc1cocc1C=O + [H][H] = CSc1cocc1CO | hydrogenation of the C=O bond | -66.6 | -31.9 |
| CSc1cocc1C=O + OO = CSc1cocc1C(=O)O + O | oxidation of the C(=O)-H group with hydrogen peroxide | -365.5 | -359.9 |
| CSc1cocc1C=O + O = CSc1cocc1C(O)O | hydration of the carbonyl group | -24.3 | 24.2 |
| CSc1cocc1C=O + O[N+](=O)[O-] = CSc1c(C=O)coc1[N+](=O)[O-] + O | nitration of the aromatic ring with nitric acid | -89.8 | -85.2 |
| CSc1cocc1C=O + O[N+](=O)[O-] = CSc1coc([N+](=O)[O-])c1C=O + O | nitration of the aromatic ring with nitric acid | -90.4 | -85.5 |
| CSc1cocc1C=O + NO = CSc1cocc1C=NO + O | oxime formation | -60.4 | -54.7 |
| CSc1cocc1C=O + ClCl = CSc1c(C=O)coc1Cl + Cl | chlorination of the aromatic ring | -108.0 | -106.3 |
| CSc1cocc1C=O + CO = COC(O)c1cocc1SC | addition of methanol to the carbonyl group | -45.2 | 8.4 |